# Calculated acidities of CCC=CC(N)=O (isolated molecules, 298.15 K, ±1.8 kJ/mol)

ion formed: atom; deprotonation enthalpy (kJ/mol)
CCC=CC([NH-])=O: N; 1504.0